## Bond dissociation enthalpy by substituent (computed, isolated molecules, 298.15 K, machine-learned potential, ±3 kJ/mol)

| substituent | molecule | product | bond dissociation enthalpy (kJ/mol) |
| --- | --- | --- | --- |
| methylsulfonyl | CS(=O)(=O)C(S)NC(=O)c1ccccc1 | CS(=O)(=O)C(S)NC(=O)c1[c]cccc1 + [H] | 467.0 |
| acetamido | CC(=O)NC(S)NC(=O)c1ccccc1 | CC(=O)NC(S)NC(=O)c1[c]cccc1 + [H] | 466.2 |
| methyl | CC(S)NC(=O)c1ccccc1 | CC(S)NC(=O)c1[c]cccc1 + [H] | 464.2 |
| chloro | O=C(NC(S)Cl)c1ccccc1 | O=C(NC(S)Cl)c1[c]cccc1 + [H] | 464.2 |
| ethyl | CCC(S)NC(=O)c1ccccc1 | CCC(S)NC(=O)c1[c]cccc1 + [H] | 469.9 |
| nitro | O=C(NC(S)[N+](=O)[O-])c1ccccc1 | O=C(NC(S)[N+](=O)[O-])c1[c]cccc1 + [H] | 465.5 |
| phenyl | O=C(NC(S)c1ccccc1)c1ccccc1 | O=C(NC(S)c1ccccc1)c1[c]cccc1 + [H] | 464.2 |
| tert-butyl | CC(C)(C)C(S)NC(=O)c1ccccc1 | CC(C)(C)C(S)NC(=O)c1[c]cccc1 + [H] | 463.7 |
| dimethylamino | CN(C)C(S)NC(=O)c1ccccc1 | CN(C)C(S)NC(=O)c1[c]cccc1 + [H] | 464.4 |
| benzyl | O=C(NC(S)Cc1ccccc1)c1ccccc1 | O=C(NC(S)Cc1ccccc1)c1[c]cccc1 + [H] | 463.4 |
| hydroxymethyl | O=C(NC(S)CO)c1ccccc1 | O=C(NC(S)CO)c1[c]cccc1 + [H] | 462.8 |
| cyano | N#CC(S)NC(=O)c1ccccc1 | N#CC(S)NC(=O)c1[c]cccc1 + [H] | 465.7 |